Geometry, calculated (isolated molecules, Å, at the energy minimum)

N#C[C@H](N)[C@H]1CC[C@H](CCO)C1, C9H16N2O

Rotational constants (GHz): 1.610, 0.501, 0.461

28
N#C[C@H](N)[C@H]1CC[C@H](CCO)C1 C9H16N2O
C 1.827 -1.327 -1.645
H -0.590 1.671 3.960
N 2.693 -1.714 -0.982
H 0.710 -0.694 3.186
C -0.115 0.307 0.795
N 1.185 0.196 -3.455
H 0.657 2.002 1.868
C -1.350 -0.573 0.593
H 0.318 -1.637 -3.043
H -0.352 -2.103 -0.533
H 0.729 -0.347 1.042
H -0.436 1.789 -0.740
H -1.407 0.264 3.288
C -0.370 -0.212 -1.599
C 0.134 0.868 -0.611
H -1.533 -1.268 1.413
H 1.909 -0.188 -4.047
H 1.585 0.993 -2.977
C -1.049 -1.283 -0.724
H -1.931 -1.706 -1.202
H -2.235 0.062 0.492
H -1.083 2.041 1.595
C 0.730 -0.792 -2.488
H -1.092 0.224 -2.289
C -0.481 0.846 3.258
O 0.607 0.077 3.748
H 1.187 1.118 -0.757
C -0.246 1.386 1.858

N#C[C@H](N)N[C@H]1O[C@H]2[C@@H](O1)[C@H]2OC(F)(F)F, C7H8F3N3O3

Rotational constants (GHz): 1.360, 0.286, 0.269

24
N#C[C@H](N)N[C@H]1O[C@H]2[C@@H](O1)[C@H]2OC(F)(F)F C7H8F3N3O3
N -1.099 -2.040 -2.250
H -0.794 0.989 -4.004
C -1.463 0.572 -2.137
O -1.071 0.362 0.591
H -0.557 2.255 -1.496
O 0.999 0.297 2.452
H 0.535 1.625 0.313
C 2.298 0.256 2.812
C 0.542 -1.298 0.554
C 0.477 -0.935 2.021
C -0.754 -0.869 1.161
H 0.533 -1.736 2.745
O 0.915 -0.291 -0.329
C 0.032 0.810 -0.204
N -0.369 1.264 -1.484
F 2.502 -0.562 3.848
H -1.609 -1.500 1.341
F 3.095 -0.154 1.829
H -2.421 0.796 -3.920
N -1.615 1.174 -3.442
F 2.655 1.477 3.166
H -2.408 0.690 -1.601
H 0.783 -2.291 0.213
C -1.206 -0.891 -2.178

N#C[C@H](N)N[C@H]1O[C@H]2[C@@H](O1)[C@@H]2OC(F)(F)F, C7H8F3N3O3

Rotational constants (GHz): 1.481, 0.206, 0.205

24
N#C[C@H](N)N[C@H]1O[C@H]2[C@@H](O1)[C@@H]2OC(F)(F)F C7H8F3N3O3
C -1.656 -1.660 -1.583
C 1.247 1.558 1.094
H 1.395 2.320 0.343
O -1.075 1.376 0.347
C -0.132 1.027 1.324
H -0.501 0.871 2.326
N -2.143 -0.669 -3.984
O 2.000 1.690 2.276
C 3.330 1.529 2.123
C -0.898 0.482 -0.723
C 0.881 0.165 0.645
H -2.416 -3.533 -1.814
C -1.925 -1.083 -2.927
O 0.481 0.092 -0.695
F 3.657 0.278 1.789
N -2.555 -2.730 -1.217
F 3.830 2.326 1.179
F 3.907 1.816 3.272
H -3.514 -2.424 -1.312
H -1.736 -1.035 0.328
N -1.809 -0.611 -0.591
H 1.337 -0.711 1.079
H -0.641 -2.067 -1.614
H -1.062 0.993 -1.667

N#C[C@H](N)c1nc(C(=O)NC=O)ns1, C6H5N5O2S

Rotational constants (GHz): 1.592, 0.284, 0.258

19
N#C[C@H](N)c1nc(C(=O)NC=O)ns1 C6H5N5O2S
C 0.144 2.097 -0.777
O -0.930 4.136 -3.451
H -1.066 1.849 -2.429
N -0.940 -0.053 -1.193
N 2.777 -3.109 1.281
N -0.564 -3.211 1.811
C -0.366 3.790 -2.445
C 0.005 -1.133 0.739
N 0.415 0.102 0.676
C 1.738 -2.657 1.505
S -1.049 -1.555 -0.544
C -0.141 0.665 -0.432
H 0.283 4.431 -1.842
H -0.175 -4.034 2.249
O 0.853 2.798 -0.099
N -0.486 2.509 -1.932
C 0.404 -2.117 1.805
H 0.484 -1.568 2.747
H -1.387 -2.941 2.333